## Electron affinities of radicals (calculated, isolated molecules, 298.15 K, ±0.6 kcal/mol)

radical: anion | electron affinity (kcal/mol)
CSc1cccc2ccc(C([O])=O)cc12: CSc1cccc2ccc(C(=O)[O-])cc12 | 86.4